# Effects of one substituent (calculated, isolated molecules, 298.15 K, ±0.5 kcal/mol)

## Bond dissociation enthalpy

substituent	molecule	product	bond dissociation enthalpy (kcal/mol)
dimethylphosphoryl	CP(C)(=O)CC[N+](=O)[O-]	CP(C)(=O)C[CH][N+](=O)[O-] + [H]	94.5
H	CC[N+](=O)[O-]	C[CH][N+](=O)[O-] + [H]	95.7
bromo	O=[N+]([O-])CCBr	O=[N+]([O-])[CH]CBr + [H]	96.1
ethyl	CCCC[N+](=O)[O-]	CCC[CH][N+](=O)[O-] + [H]	96.5
isopropyl	CC(C)CC[N+](=O)[O-]	CC(C)C[CH][N+](=O)[O-] + [H]	96.5
carboxymethyl	O=C(O)CCC[N+](=O)[O-]	O=C(O)CC[CH][N+](=O)[O-] + [H]	96.7
amino	NCC[N+](=O)[O-]	NC[CH][N+](=O)[O-] + [H]	96.9
benzyl	O=[N+]([O-])CCCc1ccccc1	O=[N+]([O-])[CH]CCc1ccccc1 + [H]	97.0
allyl	C=CCCC[N+](=O)[O-]	C=CCC[CH][N+](=O)[O-] + [H]	97.0
aminomethyl	NCCC[N+](=O)[O-]	NCC[CH][N+](=O)[O-] + [H]	97.3
4-(trifluoromethyl)phenyl	O=[N+]([O-])CCc1ccc(C(F)(F)F)cc1	O=[N+]([O-])[CH]Cc1ccc(C(F)(F)F)cc1 + [H]	97.3
chloromethyl	O=[N+]([O-])CCCCl	O=[N+]([O-])[CH]CCCl + [H]	97.3
azido	[N-]=[N+]=NCC[N+](=O)[O-]	[N-]=[N+]=NC[CH][N+](=O)[O-] + [H]	98.5
azidocarbonyl	[N-]=[N+]=NC(=O)CC[N+](=O)[O-]	[N-]=[N+]=NC(=O)C[CH][N+](=O)[O-] + [H]	99.0
carboxy	O=C(O)CC[N+](=O)[O-]	O=C(O)C[CH][N+](=O)[O-] + [H]	99.0
dimethylamino	CN(C)CC[N+](=O)[O-]	CN(C)C[CH][N+](=O)[O-] + [H]	99.1
methylsulfonyloxy	CS(=O)(=O)OCC[N+](=O)[O-]	CS(=O)(=O)OC[CH][N+](=O)[O-] + [H]	99.9
methoxy	COCC[N+](=O)[O-]	COC[CH][N+](=O)[O-] + [H]	100.4

## Deprotonation enthalpy

substituent	molecule	product	deprotonation enthalpy (kcal/mol)
carboxy	O=C(O)CNC(=O)CCc1ccccc1	O=C(O)C[N-]C(=O)CCc1ccccc1	336.3
nitro	O=C(CCc1ccccc1)NC[N+](=O)[O-]	O=C(CCc1ccccc1)[N-]C[N+](=O)[O-]	341.4
methylsulfonyl	CS(=O)(=O)CNC(=O)CCc1ccccc1	CS(=O)(=O)C[N-]C(=O)CCc1ccccc1	341.4
cyano	N#CCNC(=O)CCc1ccccc1	N#CC[N-]C(=O)CCc1ccccc1	342.3
trifluoromethyl	O=C(CCc1ccccc1)NCC(F)(F)F	O=C(CCc1ccccc1)[N-]CC(F)(F)F	345.4
chloro	O=C(CCc1ccccc1)NCCl	O=C(CCc1ccccc1)[N-]CCl	345.4
carbamoyl	NC(=O)CNC(=O)CCc1ccccc1	NC(=O)C[N-]C(=O)CCc1ccccc1	345.4
acetyl	CC(=O)CNC(=O)CCc1ccccc1	CC(=O)C[N-]C(=O)CCc1ccccc1	347.8
2-hydroxyethyl	O=C(CCc1ccccc1)NCCCO	O=C(CCc1ccccc1)[N-]CCCO	348.0
mercapto	O=C(CCc1ccccc1)NCS	O=C(CCc1ccccc1)[N-]CS	348.4
fluoro	O=C(CCc1ccccc1)NCF	O=C(CCc1ccccc1)[N-]CF	348.5
formyl	O=CCNC(=O)CCc1ccccc1	O=CC[N-]C(=O)CCc1ccccc1	348.8
4-pyridyl	O=C(CCc1ccccc1)NCc1ccncc1	O=C(CCc1ccccc1)[N-]Cc1ccncc1	348.9
hydroxymethyl	O=C(CCc1ccccc1)NCCO	O=C(CCc1ccccc1)[N-]CCO	348.9
acetamido	CC(=O)NCNC(=O)CCc1ccccc1	CC(=O)NC[N-]C(=O)CCc1ccccc1	349.1
hydroxy	O=C(CCc1ccccc1)NCO	O=C(CCc1ccccc1)[N-]CO	349.9
ethynyl	C#CCNC(=O)CCc1ccccc1	C#CC[N-]C(=O)CCc1ccccc1	351.4
methoxycarbonyl	COC(=O)CNC(=O)CCc1ccccc1	COC(=O)C[N-]C(=O)CCc1ccccc1	351.4
methylthio	CSCNC(=O)CCc1ccccc1	CSC[N-]C(=O)CCc1ccccc1	351.5
acetoxy	CC(=O)OCNC(=O)CCc1ccccc1	CC(=O)OC[N-]C(=O)CCc1ccccc1	352.0
phenyl	O=C(CCc1ccccc1)NCc1ccccc1	O=C(CCc1ccccc1)[N-]Cc1ccccc1	352.9
methoxy	COCNC(=O)CCc1ccccc1	COC[N-]C(=O)CCc1ccccc1	353.4
propargyl	C#CCCNC(=O)CCc1ccccc1	C#CCC[N-]C(=O)CCc1ccccc1	353.4
amino	NCNC(=O)CCc1ccccc1	NC[N-]C(=O)CCc1ccccc1	354.4
dimethylamino	CN(C)CNC(=O)CCc1ccccc1	CN(C)C[N-]C(=O)CCc1ccccc1	354.6
trimethylsilyl	C[Si](C)(C)CNC(=O)CCc1ccccc1	C[Si](C)(C)C[N-]C(=O)CCc1ccccc1	354.7
aminomethyl	NCCNC(=O)CCc1ccccc1	NCC[N-]C(=O)CCc1ccccc1	354.7
tert-butyl	CC(C)(C)CNC(=O)CCc1ccccc1	CC(C)(C)C[N-]C(=O)CCc1ccccc1	355.1
vinyl	C=CCNC(=O)CCc1ccccc1	C=CC[N-]C(=O)CCc1ccccc1	355.6
ethyl	CCCNC(=O)CCc1ccccc1	CCC[N-]C(=O)CCc1ccccc1	356.8
isopropyl	CC(C)CNC(=O)CCc1ccccc1	CC(C)C[N-]C(=O)CCc1ccccc1	356.8
cyclopropyl	O=C(CCc1ccccc1)NCC1CC1	O=C(CCc1ccccc1)[N-]CC1CC1	356.9
methyl	CCNC(=O)CCc1ccccc1	CC[N-]C(=O)CCc1ccccc1	357.5
H	CNC(=O)CCc1ccccc1	C[N-]C(=O)CCc1ccccc1	357.8

## Proton affinity

substituent	molecule	product	proton affinity (kcal/mol)
nitro	O=C(CCl)NC[N+](=O)[O-]	O=[N+]([O-])CNC(=[OH+])CCl	195.2
cyano	N#CCNC(=O)CCl	N#CCNC(=[OH+])CCl	195.2
fluoro	O=C(CCl)NCF	[OH+]=C(CCl)NCF	197.5
trifluoromethyl	O=C(CCl)NCC(F)(F)F	[OH+]=C(CCl)NCC(F)(F)F	198.2
chloro	O=C(CCl)NCCl	[OH+]=C(CCl)NCCl	198.8
bromo	O=C(CCl)NCBr	[OH+]=C(CCl)NCBr	199.1
hydroxy	O=C(CCl)NCO	OCNC(=[OH+])CCl	201.3
mercapto	O=C(CCl)NCS	[OH+]=C(CCl)NCS	202.7
ethynyl	C#CCNC(=O)CCl	C#CCNC(=[OH+])CCl	204.7
4-pyridyl	O=C(CCl)NCc1ccncc1	[OH+]=C(CCl)NCc1ccncc1	204.8
methylthio	CSCNC(=O)CCl	CSCNC(=[OH+])CCl	205.2
formyl	O=CCNC(=O)CCl	O=CCNC(=[OH+])CCl	205.4
methylsulfonyl	CS(=O)(=O)CNC(=O)CCl	CS(=O)(=O)CNC(=[OH+])CCl	205.4
carboxy	O=C(O)CNC(=O)CCl	O=C(O)CNC(=[OH+])CCl	206.0
H	CNC(=O)CCl	CNC(=[OH+])CCl	206.4
vinyl	C=CCNC(=O)CCl	C=CCNC(=[OH+])CCl	207.7
methyl	CCNC(=O)CCl	CCNC(=[OH+])CCl	208.0
ethyl	CCCNC(=O)CCl	CCCNC(=[OH+])CCl	208.7
acetyl	CC(=O)CNC(=O)CCl	CC(=O)CNC(=[OH+])CCl	208.9
isopropyl	CC(C)CNC(=O)CCl	CC(C)CNC(=[OH+])CCl	209.1
methoxy	COCNC(=O)CCl	COCNC(=[OH+])CCl	209.2
phenyl	O=C(CCl)NCc1ccccc1	[OH+]=C(CCl)NCc1ccccc1	209.7
tert-butyl	CC(C)(C)CNC(=O)CCl	CC(C)(C)CNC(=[OH+])CCl	209.7
cyclopropyl	O=C(CCl)NCC1CC1	[OH+]=C(CCl)NCC1CC1	210.0
hydroxymethyl	O=C(CCl)NCCO	OCCNC(=[OH+])CCl	210.3
benzyl	O=C(CCl)NCCc1ccccc1	[OH+]=C(CCl)NCCc1ccccc1	211.8
acetoxy	CC(=O)OCNC(=O)CCl	CC(=O)OCNC(=[OH+])CCl	211.9
methoxycarbonyl	COC(=O)CNC(=O)CCl	COC(=O)CNC(=[OH+])CCl	212.0
aminomethyl	NCCNC(=O)CCl	NCCNC(=[OH+])CCl	214.4
amino	NCNC(=O)CCl	NCNC(=[OH+])CCl	215.0
carbamoyl	NC(=O)CNC(=O)CCl	NC(=O)CNC(=[OH+])CCl	215.5
2-oxopropyl	CC(=O)CCNC(=O)CCl	CC(=O)CCNC(=[OH+])CCl	218.9
acetamido	CC(=O)NCNC(=O)CCl	CC(=O)NCNC(=[OH+])CCl	220.3